## Conformers of COC(=O)[C@H]1C[C@H]1/C=C/CC(C)=O, calculated (isolated molecules, atoms numbered as in the SMILES, hydrogens last, ±0.4 kJ/mol)

{"conformer": "1", "shape": "C1-O2-C3-O4 0°; O2-C3-C5-C6 160°; C6-C7-C8-C9 -157°; C8-C9-C10-C11 107°; C9-C10-C11-C12 -84°", "delta_e_kj_per_mol": 0.00}
{"conformer": "2", "shape": "C1-O2-C3-O4 0°; O2-C3-C5-C6 160°; C6-C7-C8-C9 -159°; C8-C9-C10-C11 105°; C9-C10-C11-C12 -83°", "delta_e_kj_per_mol": 0.09}
{"conformer": "3", "shape": "C1-O2-C3-O4 0°; O2-C3-C5-C6 160°; C6-C7-C8-C9 -149°; C8-C9-C10-C11 -130°; C9-C10-C11-C12 166°", "delta_e_kj_per_mol": 1.36}
{"conformer": "4", "shape": "C1-O2-C3-O4 0°; O2-C3-C5-C6 164°; C6-C7-C8-C9 -31°; C8-C9-C10-C11 -118°; C9-C10-C11-C12 78°", "delta_e_kj_per_mol": 3.81}